# Bonds broken and formed, computed (isolated molecules, 298.15 K, bond dissociation enthalpies in kJ/mol, ±2 kJ/mol)

2-oxiranylpyridine, c1ccc(C2CO2)nc1 + hydrogen chloride, Cl -> Clc1ccnc(C2CO2)c1 + hydrogen, [H][H]; broken C-H in 2-oxiranylpyridine, c1ccc(C2CO2)nc1 468.7, Cl-H in hydrogen chloride, Cl 431.1; formed C-Cl in Clc1ccnc(C2CO2)c1 402.1, H-H in hydrogen, [H][H] 435.4; ΔH 899.8 - 837.5 = 62.3 kJ/mol

CCC(C)(C)OC(C)=O + hydrogen bromide, Br -> CCC(C)(C)Br + acetic acid, CC(=O)O; broken C-O in CCC(C)(C)OC(C)=O 371.1, Br-H in hydrogen bromide, Br 364.7; formed C-Br in CCC(C)(C)Br 298.7, O-H in acetic acid, CC(=O)O 457.3; ΔH 735.8 - 756.0 = -20.2 kJ/mol